Enthalpies of isomers of C6H6N4O4 (calculated, gas phase, 298.15 K, ±0.03 eV):

isomer	ΔH relative to the lowest isomer listed (eV)
COc1nc(C(N)=O)cc([N+](=O)[O-])n1	0.000
CC(=O)N[C@@H](C=O)C(=O)c1nnno1	0.036
CC(=O)/C(=N/O)c1nc(C(N)=O)no1	0.045
C=C(NC(C)=O)c1nc([N+](=O)[O-])no1	1.916